Calculated bond lengths and angles (isolated molecules, atoms numbered as in the SMILES, hydrogens last)

O/N=C\c1cc([C@@H](NO)B(O)O)cc(CCl)c1NO:

bond,length (Å)
O1-N2,1.404
N2=C3,1.280
C3-C4,1.480
C4:C5,1.396
C5:C6,1.384
C6-C7,1.517
C7-N8,1.462
N8-O9,1.441
C7-B10,1.589
B10-O11,1.362
B10-O12,1.360
C6:C13,1.393
C13:C14,1.391
C14-C15,1.498
C15-Cl16,1.804
C14:C17,1.410
C17-N18,1.402
N18-O19,1.422
C17:C4,1.406

angle,value (degrees)
O1-N2-C3,112.0
N2-C3-C4,130.7
C3-C4-C5,115.3
C3-C4-C17,124.5
C5-C4-C17,120.1
C4-C5-C6,121.9
C5-C6-C7,121.5
C5-C6-C13,117.3
C7-C6-C13,121.2
C6-C7-N8,114.7
C6-C7-B10,109.4
N8-C7-B10,108.6
C7-N8-O9,108.0
C7-B10-O11,123.5

O=C(/C=C/[C@@H](O)Br)c1ccc(F)cc1:

bond,length (Å)
O1=C2,1.218
C2-C3,1.488
C3=C4,1.334
C4-C5,1.481
C5-O6,1.376
C5-Br7,1.996
C2-C8,1.490
C8:C9,1.396
C9:C10,1.390
C10:C11,1.382
C11-F12,1.339
C11:C13,1.386
C13:C14,1.385
C14:C8,1.398

angle,value (degrees)
O1-C2-C3,120.9
O1-C2-C8,120.5
C3-C2-C8,118.6
C2-C3-C4,119.6
C3-C4-C5,123.5
C4-C5-O6,111.4
C4-C5-Br7,107.3
O6-C5-Br7,110.8
C2-C8-C9,122.7
C2-C8-C14,117.9
C9-C8-C14,119.3
C8-C9-C10,120.6
C9-C10-C11,118.4
C10-C11-F12,118.7